Reaction enthalpies from bond strengths (computed, gas phase, 298.15 K, bond dissociation enthalpies in kJ/mol, machine-learned potential, ±2 kJ/mol)

NC1CC(CO)OC1=O + Br -> NBr + O=C1CCC(CO)O1; broken N-C in NC1CC(CO)OC1=O 340.3, Br-H in Br 364.7; formed N-Br in NBr 217.8, C-H in O=C1CCC(CO)O1 396.8; ΔH 705.0 - 614.6 = 90.4 kJ/mol